Bond dissociation enthalpy by substituent (computed, gas phase, 298.15 K, ±0.5 kcal/mol)

substituent	molecule	product	bond dissociation enthalpy (kcal/mol)
vinyl	C=CC(CC1CCC1)N=O	C=C[CH]N=O + [CH2]C1CCC1	54.8
silyl	O=NC([SiH3])CC1CCC1	O=N[CH][SiH3] + [CH2]C1CCC1	57.2
tert-butyl	CC(C)(C)C(CC1CCC1)N=O	CC(C)(C)[CH]N=O + [CH2]C1CCC1	58.3
H	O=NCCC1CCC1	[CH2]N=O + [CH2]C1CCC1	59.5
propargyl	C#CCC(CC1CCC1)N=O	C#CC[CH]N=O + [CH2]C1CCC1	60.0
fluoro	O=NC(F)CC1CCC1	O=N[CH]F + [CH2]C1CCC1	64.3
trifluoromethoxy	O=NC(CC1CCC1)OC(F)(F)F	O=N[CH]OC(F)(F)F + [CH2]C1CCC1	65.3

substituent	molecule	product	bond dissociation enthalpy (kcal/mol)
hydroxy	Nc1cccc(NCO)c1	Nc1[c]c(NCO)ccc1 + [H]	112.6
amino	NCNc1cccc(N)c1	NCNc1[c]c(N)ccc1 + [H]	112.8
trifluoromethyl	Nc1cccc(NCC(F)(F)F)c1	Nc1[c]c(NCC(F)(F)F)ccc1 + [H]	113.0
isopropyl	CC(C)CNc1cccc(N)c1	CC(C)CNc1[c]c(N)ccc1 + [H]	113.0
cyano	N#CCNc1cccc(N)c1	N#CCNc1[c]c(N)ccc1 + [H]	113.1
aminomethyl	NCCNc1cccc(N)c1	NCCNc1[c]c(N)ccc1 + [H]	113.3
H	CNc1cccc(N)c1	CNc1[c]c(N)ccc1 + [H]	113.4
bromo	Nc1cccc(NCBr)c1	Nc1[c]c(NCBr)ccc1 + [H]	113.6

substituent	molecule	product	bond dissociation enthalpy (kcal/mol)
formyl	CC(=O)OC(C)CCC=O	CC(=O)OC(C)[CH]CC=O + [H]	99.4
carboxy	CC(=O)OC(C)CCC(=O)O	CC(=O)OC(C)[CH]CC(=O)O + [H]	100.0
vinyl	C=CCCC(C)OC(C)=O	C=CC[CH]C(C)OC(C)=O + [H]	100.6
cyano	CC(=O)OC(C)CCC#N	CC(=O)OC(C)[CH]CC#N + [H]	100.8
acetoxy	CC(=O)OCCC(C)OC(C)=O	CC(=O)OC[CH]C(C)OC(C)=O + [H]	100.9
carbamoyl	CC(=O)OC(C)CCC(N)=O	CC(=O)OC(C)[CH]CC(N)=O + [H]	101.1
amino	CC(=O)OC(C)CCN	CC(=O)OC(C)[CH]CN + [H]	101.4
fluoro	CC(=O)OC(C)CCF	CC(=O)OC(C)[CH]CF + [H]	101.7